Computed reaction energies (gas phase, 298.15 K, from a machine-learned potential, ±0.4 kcal/mol)

| reaction | type | ΔH (kcal/mol) | ΔG (kcal/mol) |
| --- | --- | --- | --- |
| OCF + Cl ⇌ FCCl + O | reverse of the exchange of chlorine for hydroxyl | 2.6 | 2.0 |